Geometry, calculated (isolated molecules, Å, at the energy minimum):

COC(=O)[C@]1(C(C)=O)CC[C@H](NC[C@H]2OCC[C@@H]2O)C1, C14H23NO5

43
C14H23NO5
C 2.655 -1.972 1.015
H -1.010 -2.054 -0.032
H 1.172 -3.190 -4.815
C -0.772 1.911 0.332
H -2.395 0.097 -0.912
H 2.217 -2.461 -3.563
H -1.362 0.076 -3.100
C -0.568 3.998 3.281
C -1.048 -1.611 -1.026
H -0.603 1.468 -2.328
H 0.432 4.230 3.654
H -1.792 2.234 0.114
O -0.497 3.719 1.876
C -0.716 0.387 -2.277
H -2.421 1.940 2.410
H 2.887 -1.135 1.663
H -1.195 4.878 3.401
H -1.824 -2.114 -1.599
H 0.245 0.143 0.311
H -0.407 2.274 4.617
C -1.404 1.797 2.794
C 1.329 -2.355 -0.876
H 0.577 1.946 2.007
C -1.140 2.742 3.961
H 1.357 0.121 -1.708
H -1.194 -0.025 2.308
C -1.324 -0.109 -0.961
H -2.035 2.951 4.540
H -0.107 2.420 -0.375
C 0.125 -2.691 -3.033
C -0.428 2.316 1.745
H 1.029 -0.388 -3.355
O -0.970 -2.986 -3.453
H 3.555 -2.366 0.552
N -0.719 0.453 0.247
H 1.650 -4.114 -3.380
O -1.192 0.451 3.151
C 0.286 -1.779 -1.807
H 2.160 -2.764 1.570
O 1.681 -3.508 -0.862
O 1.772 -1.447 0.012
C 1.378 -3.128 -3.750
C 0.616 -0.355 -2.347

Rotational constants (GHz): 0.694, 0.169, 0.153

COC(=O)[C@]1(C(C)=O)CC[C@H](NC[C@@H]2OCC[C@H]2O)C1, C14H23NO5

43
C14H23NO5
H -0.925 2.317 -1.494
C 1.898 -0.480 0.929
H -3.116 2.758 1.490
H 2.588 -0.331 1.770
O 0.826 1.305 -1.981
H 0.924 -0.779 -4.287
H -2.769 -0.889 1.656
H -0.051 -2.174 -0.768
H -1.766 0.682 0.167
H -0.756 1.879 -3.203
C 2.246 -1.324 -2.708
C -2.900 0.535 3.304
C -0.029 0.384 2.228
H -0.680 2.411 1.938
H -3.792 0.973 3.747
C -0.224 2.224 -2.321
C -1.127 1.432 2.125
C -3.087 0.137 1.831
C 1.460 -1.940 0.816
C -2.181 1.112 1.074
H 2.763 0.800 -0.635
C 2.562 -0.247 -0.421
H 1.062 1.357 0.831
H 3.501 -0.794 -0.485
H 1.917 -2.215 -4.614
N 0.743 0.409 0.998
H 2.317 -2.573 1.043
H 0.503 -2.292 -3.515
H -4.114 0.237 1.488
C 1.344 -1.690 -3.857
O -1.879 1.544 3.328
H -2.592 -0.313 3.918
C 1.028 -2.124 -0.653
H 0.271 3.169 -2.513
H 0.570 0.587 3.126
H -0.474 -0.605 2.352
O -0.737 -0.295 -1.894
O -2.869 2.293 0.685
O 3.449 -1.419 -2.785
C 0.409 0.051 -1.752
C 1.569 -0.875 -1.406
H 0.668 -2.202 1.515
H 1.452 -3.038 -1.069

Rotational constants (GHz): 0.637, 0.217, 0.190

COC(=O)[C@]1(C(C)=O)CC[C@H](NC[C@@H]2OCC[C@@H]2O)C1, C14H23NO5

43
C14H23NO5
H -0.645 -1.489 -4.579
C -0.063 0.274 2.016
C -0.324 0.590 3.491
O -1.859 -1.629 -2.997
N -0.406 -1.315 -0.650
H 1.786 3.319 0.208
C -0.637 -1.737 0.728
H 1.377 -2.438 -1.040
O 0.942 2.393 1.863
H 1.768 -0.279 0.967
C 0.623 -2.014 1.555
H 1.383 0.524 -4.467
H 0.374 4.141 0.894
H -0.141 -3.143 -1.619
H -1.059 0.797 -2.652
C -1.262 -0.567 1.490
H -1.833 -0.950 2.336
C 0.399 -2.205 -1.475
C 1.190 -0.623 1.826
H -1.810 1.427 4.776
H 1.824 -0.581 2.707
H -1.057 0.861 -4.425
H 1.195 1.612 -3.075
C 0.629 -1.548 -2.820
H -2.211 1.543 3.038
H 1.214 -2.223 -3.452
H 1.334 -2.676 1.065
H -1.926 0.020 0.858
C -1.414 1.593 3.779
C -0.582 0.414 -3.555
O 0.272 0.025 4.378
H -1.791 -1.435 -2.047
C 0.135 1.541 1.215
C 1.274 3.580 1.130
H -1.301 -2.603 0.707
O 1.385 -0.356 -2.589
H 0.328 -2.482 2.497
H 0.008 -0.389 -0.671
C -0.674 -1.115 -3.556
H 1.924 4.151 1.783
O -0.305 1.755 0.112
C 0.912 0.646 -3.485
H -0.978 2.592 3.734

Rotational constants (GHz): 0.577, 0.226, 0.193

COC(=O)[C@]1(C(C)=O)CCC[C@@H](CO)C1, C11H18O4

33
C11H18O4
O 1.925 -0.780 -0.598
H -1.638 -1.144 0.581
H -0.033 2.500 0.280
H -0.693 -1.304 -4.035
C -0.339 -0.120 -0.761
O 1.547 1.305 -1.326
H 3.824 -1.430 -0.436
C -0.372 0.137 1.760
C 3.326 -0.522 -0.753
H -2.315 1.042 1.690
O -1.499 -1.971 -1.741
C -1.040 2.081 0.302
H 0.032 -1.690 0.656
H -0.113 0.296 -3.481
O 0.259 -1.632 3.351
H 0.675 0.460 1.766
C -0.599 -0.805 0.582
H 0.064 -2.346 2.742
H -2.255 0.806 -0.938
C -0.724 -1.060 -1.918
H -1.734 2.915 0.199
C -0.636 -0.563 3.084
H 0.903 -1.122 -3.284
H -1.095 2.047 2.458
H -1.675 -0.911 3.113
C -0.131 -0.772 -3.273
H -0.985 1.664 -1.813
H -0.501 0.143 3.902
C -1.215 1.140 -0.887
H 3.555 -0.296 -1.792
C -1.270 1.363 1.626
H 3.624 0.318 -0.132
C 1.128 0.250 -0.922

Rotational constants (GHz): 0.724, 0.475, 0.433